Calculated vibrations (isolated molecules, harmonic):

NNc1ncn(/C(=N\O)NO)n1, C3H7N7O2

Harmonic vibrations (cm^-1): 38, 106, 123, 148, 155, 220, 238, 247, 327, 352, 378, 397, 440, 446, 517, 561, 609, 618, 631, 737, 770, 826, 852, 906, 959, 963, 1009, 1049, 1071, 1172, 1208, 1273, 1314, 1341, 1362, 1369, 1416, 1475, 1479, 1512, 1554, 1630, 1704, 1726, 3318, 3463, 3557, 3558, 3620, 3744, 3848
Zero-point energy: 372.9 kJ/mol
Entropy at 298.15 K (vibrations below 60 cm^-1 counted as 60): 435.3 J/(mol K)
Rotational constants (GHz): 1.610, 0.672, 0.499

NNc1ncnc(C#Cc2cnns2)n1, C7H5N7S

Harmonic vibrations (cm^-1): 16, 35, 49, 58, 122, 135, 164, 198, 220, 268, 285, 413, 433, 467, 482, 511, 556, 558, 575, 640, 653, 670, 738, 754, 806, 838, 875, 886, 950, 990, 1020, 1048, 1129, 1183, 1188, 1238, 1262, 1294, 1315, 1345, 1366, 1435, 1442, 1528, 1553, 1599, 1618, 1711, 2296, 3191, 3254, 3480, 3554, 3666
Zero-point energy: 347.3 kJ/mol
Entropy at 298.15 K (vibrations below 60 cm^-1 counted as 60): 490.1 J/(mol K)
Rotational constants (GHz): 1.405, 0.204, 0.178

NNc1ncnc([C@H](N)NOC(N)=O)c1NN, C6H13N9O2

Harmonic vibrations (cm^-1): 39, 46, 61, 77, 101, 110, 150, 162, 182, 194, 225, 239, 242, 270, 287, 295, 329, 340, 367, 389, 418, 490, 511, 525, 561, 580, 604, 649, 665, 686, 741, 783, 807, 812, 821, 859, 883, 892, 904, 944, 970, 1020, 1045, 1081, 1112, 1119, 1140, 1161, 1195, 1220, 1256, 1289, 1317, 1328, 1353, 1363, 1378, 1385, 1426, 1456, 1473, 1504, 1542, 1560, 1606, 1622, 1641, 1653, 1678, 1708, 1806, 3053, 3186, 3436, 3464, 3480, 3493, 3497, 3537, 3553, 3565, 3628, 3629, 3764
Zero-point energy: 633.6 kJ/mol
Entropy at 298.15 K (vibrations below 60 cm^-1 counted as 60): 551.1 J/(mol K)
Rotational constants (GHz): 0.876, 0.296, 0.229